# Bonds broken and formed, calculated (gas phase, 298.15 K, bond dissociation enthalpies in kJ/mol, from a machine-learned potential, ±2 kJ/mol)

C#CC1CN(C=O)CCO1 + chloromethane (CCl) → C#CC1CN(C)CCO1 + O=CCl: ΔH 58.7 kJ/mol
  broken: N-C in C#CC1CN(C=O)CCO1 393.8, C-Cl in chloromethane (CCl) 349.7
  formed: N-C in C#CC1CN(C)CCO1 337.7, C-Cl in O=CCl 347.1

NC(=O)C1CCN(C(F)(F)F)C1 + hydrogen chloride (Cl) → NC(=O)C1CCN(Cl)C1 + fluoroform (FC(F)F): ΔH 144.8 kJ/mol
  broken: N-C in NC(=O)C1CCN(C(F)(F)F)C1 396.5, Cl-H in hydrogen chloride (Cl) 431.1
  formed: N-Cl in NC(=O)C1CCN(Cl)C1 236.7, C-H in fluoroform (FC(F)F) 446.1